Calculated conformers (isolated molecules, atoms numbered as in the SMILES, hydrogens last, from a machine-learned potential, ±0.4 kJ/mol)

**O=C(Nc1cnn(C(=O)[C@H](NO)c2cnoc2)n1)N[C@@H]1CNCN1**

| conformer | shape | relative energy (kJ/mol) |
| --- | --- | --- |
| 1 | O1-C2-N3-C4 -171°; C2-N3-C4-C5 164°; N6-N7-C8-O9 10°; N7-C8-C10-N11 49°; C8-C10-N11-O12 158°; hydrogen bond O12-H···N22 1.84 Å; hydrogen bond N19-H···N18 1.88 Å | 0.0 |
| 2 | O1-C2-N3-C4 141°; C2-N3-C4-C5 -146°; N6-N7-C8-O9 -15°; N7-C8-C10-N11 -73°; C8-C10-N11-O12 166°; hydrogen bond O12-H···N24 1.90 Å; hydrogen bond N19-H···N18 1.92 Å | 11.1 |
| 3 | O1-C2-N3-C4 1°; C2-N3-C4-C5 -10°; N6-N7-C8-O9 -7°; N7-C8-C10-N11 -61°; C8-C10-N11-O12 -41°; hydrogen bond N3-H···N24 2.01 Å; hydrogen bond N11-H···N18 2.24 Å | 12.5 |
| 4 | O1-C2-N3-C4 2°; C2-N3-C4-C5 -5°; N6-N7-C8-O9 -171°; N7-C8-C10-N11 -171°; C8-C10-N11-O12 154°; hydrogen bond N3-H···N24 2.07 Å | 17.9 |
| 5 | O1-C2-N3-C4 1°; C2-N3-C4-C5 -5°; N6-N7-C8-O9 -179°; N7-C8-C10-N11 -72°; C8-C10-N11-O12 174°; hydrogen bond N3-H···N24 2.07 Å; hydrogen bond N11-H···N6 2.29 Å | 18.9 |

**C=CCCN(C)/C=C/[Si](C)(C)C**

| conformer | shape | relative energy (kJ/mol) |
| --- | --- | --- |
| 1 | C1-C2-C3-C4 -116°; C2-C3-C4-N5 -175°; C3-C4-N5-C6 -70°; C4-N5-C7-C8 -156°; C7-C8-Si9-C10 -5° | 0.0 |
| 2 | C1-C2-C3-C4 115°; C2-C3-C4-N5 180°; C3-C4-N5-C6 -69°; C4-N5-C7-C8 -154°; C7-C8-Si9-C10 119° | 0.1 |
| 3 | C1-C2-C3-C4 121°; C2-C3-C4-N5 -60°; C3-C4-N5-C6 -63°; C4-N5-C7-C8 -161°; C7-C8-Si9-C10 -126° | 0.5 |
| 4 | C1-C2-C3-C4 -121°; C2-C3-C4-N5 66°; C3-C4-N5-C6 -83°; C4-N5-C7-C8 -163°; C7-C8-Si9-C10 -126° | 2.1 |

**C=CCCN(C)/C=C\[Si](C)(C)C**

| conformer | shape | relative energy (kJ/mol) |
| --- | --- | --- |
| 1 | C1-C2-C3-C4 115°; C2-C3-C4-N5 60°; C3-C4-N5-C6 65°; C4-N5-C7-C8 162°; C7-C8-Si9-C10 -55° | 0.0 |
| 2 | C1-C2-C3-C4 119°; C2-C3-C4-N5 -57°; C3-C4-N5-C6 -62°; C4-N5-C7-C8 -161°; C7-C8-Si9-C10 164° | 0.3 |
| 3 | C1-C2-C3-C4 -116°; C2-C3-C4-N5 62°; C3-C4-N5-C6 -90°; C4-N5-C7-C8 -160°; C7-C8-Si9-C10 -77° | 1.9 |
| 4 | C1-C2-C3-C4 -112°; C2-C3-C4-N5 -177°; C3-C4-N5-C6 -69°; C4-N5-C7-C8 -154°; C7-C8-Si9-C10 -179° | 2.5 |
| 5 | C1-C2-C3-C4 -124°; C2-C3-C4-N5 -171°; C3-C4-N5-C6 71°; C4-N5-C7-C8 -25°; C7-C8-Si9-C10 -50° | 3.4 |

**COc1ccc(C/N=C/CN)cc1**

| conformer | shape | relative energy (kJ/mol) |
| --- | --- | --- |
| 1 | C1-O2-C3-C4 -1°; C5-C6-C7-N8 -121°; C6-C7-N8-C9 120°; N8-C9-C10-N11 1°; C9-C10-N11-H24 56° | 0.0 |
| 2 | C1-O2-C3-C4 0°; C5-C6-C7-N8 -73°; C6-C7-N8-C9 -116°; N8-C9-C10-N11 0°; C9-C10-N11-H24 58° | 0.6 |
| 3 | C1-O2-C3-C4 179°; C5-C6-C7-N8 -138°; C6-C7-N8-C9 123°; N8-C9-C10-N11 1°; C9-C10-N11-H24 58° | 0.7 |
| 4 | C1-O2-C3-C4 1°; C5-C6-C7-N8 108°; C6-C7-N8-C9 116°; N8-C9-C10-N11 0°; C9-C10-N11-H24 57° | 0.9 |
| 5 | C1-O2-C3-C4 180°; C5-C6-C7-N8 -55°; C6-C7-N8-C9 -119°; N8-C9-C10-N11 124°; C9-C10-N11-H24 -72° | 4.3 |